**Acidities of COC(=O)CN(C)N=O, calculated (isolated molecules, 298.15 K, ±2 kJ/mol)**

| ion formed | atom | deprotonation enthalpy (kJ/mol) |
| --- | --- | --- |
| COC(=O)[CH-]N(C)N=O | C | 1471 |